# Vibrations, calculated (gas phase, harmonic)

## N#Cc1nnc2c(n1)[C@@H]1CCNC[C@@H]1SC2, C10H11N5S

Frequencies (harmonic, cm-1): 50, 69, 101, 125, 150, 169, 230, 261, 289, 321, 330, 344, 386, 407, 487, 503, 514, 536, 556, 591, 670, 693, 715, 752, 757, 792, 811, 830, 840, 904, 909, 938, 951, 992, 1033, 1038, 1091, 1113, 1116, 1155, 1174, 1209, 1218, 1234, 1257, 1275, 1280, 1301, 1328, 1339, 1356, 1370, 1385, 1400, 1408, 1412, 1477, 1483, 1487, 1498, 1509, 1567, 1577, 2299, 3027, 3031, 3038, 3045, 3054, 3057, 3092, 3093, 3103, 3131, 3514
Zero-point energy: 554 kJ/mol
Entropy at 298.15 K (vibrations below 60 cm^-1 counted as 60): 473.1 J/(mol K)
Rotational constants (GHz): 1.022, 0.314, 0.267

## CSc1oc(Br)cc1C(N)=O, C6H6BrNO2S

Frequencies (harmonic, cm-1): 29, 59, 87, 125, 148, 159, 198, 225, 291, 314, 334, 347, 421, 522, 572, 584, 633, 670, 690, 716, 785, 855, 948, 980, 996, 1056, 1084, 1118, 1143, 1197, 1325, 1354, 1446, 1474, 1490, 1524, 1602, 1628, 1749, 3057, 3156, 3163, 3289, 3561, 3718
Zero-point energy: 304 kJ/mol
Entropy at 298.15 K (vibrations below 60 cm^-1 counted as 60): 458.9 J/(mol K)
Rotational constants (GHz): 1.048, 0.393, 0.297

## O=[N+]([O-])[C@@H](OC[C@H]1CCCNOC1)c1nnon1, C8H13N5O5

Frequencies (harmonic, cm-1): 15, 32, 37, 46, 55, 84, 117, 140, 154, 209, 256, 264, 297, 313, 329, 361, 367, 391, 431, 495, 545, 579, 589, 661, 666, 673, 751, 768, 794, 830, 850, 873, 893, 899, 914, 956, 962, 977, 1011, 1037, 1048, 1054, 1082, 1105, 1122, 1140, 1163, 1180, 1216, 1242, 1264, 1276, 1292, 1310, 1323, 1330, 1334, 1354, 1364, 1386, 1388, 1400, 1405, 1426, 1437, 1477, 1478, 1485, 1493, 1496, 1510, 1512, 1611, 1641, 3009, 3009, 3020, 3040, 3042, 3048, 3066, 3070, 3087, 3092, 3099, 3103, 3497
Zero-point energy: 635 kJ/mol
Entropy at 298.15 K (vibrations below 60 cm^-1 counted as 60): 546.7 J/(mol K)
Rotational constants (GHz): 0.702, 0.226, 0.197

## C=C(/C=C/CC#N)c1ccc(N)cc1, C12H12N2

Frequencies (harmonic, cm-1): 34, 48, 51, 89, 154, 173, 188, 249, 263, 286, 315, 358, 364, 388, 418, 482, 498, 542, 596, 613, 626, 663, 705, 709, 758, 833, 841, 843, 852, 913, 917, 942, 960, 979, 996, 1004, 1032, 1090, 1095, 1143, 1147, 1200, 1219, 1296, 1308, 1312, 1332, 1342, 1355, 1373, 1444, 1464, 1470, 1559, 1622, 1647, 1657, 1675, 1702, 2296, 3051, 3105, 3139, 3147, 3172, 3173, 3181, 3190, 3193, 3241, 3569, 3673
Zero-point energy: 552 kJ/mol
Entropy at 298.15 K (vibrations below 60 cm^-1 counted as 60): 481.7 J/(mol K)
Rotational constants (GHz): 1.020, 0.375, 0.292

## C=C(/C=C\CC#N)c1ccc(N)cc1, C12H12N2

Frequencies (harmonic, cm-1): 41, 42, 67, 82, 139, 180, 197, 276, 284, 294, 356, 366, 384, 420, 425, 471, 509, 527, 612, 616, 655, 666, 691, 716, 758, 794, 834, 841, 855, 910, 919, 939, 954, 962, 981, 999, 1031, 1051, 1091, 1139, 1147, 1200, 1229, 1283, 1309, 1313, 1324, 1354, 1356, 1422, 1453, 1468, 1472, 1558, 1620, 1642, 1656, 1674, 1693, 2294, 3059, 3129, 3147, 3152, 3171, 3175, 3177, 3189, 3192, 3241, 3570, 3673
Zero-point energy: 553 kJ/mol
Entropy at 298.15 K (vibrations below 60 cm^-1 counted as 60): 475.8 J/(mol K)
Rotational constants (GHz): 0.874, 0.600, 0.394